Proton affinities, computed (gas phase, 298.15 K, ±0.6 kcal/mol)

NC(=O)c1cccc(NC(=O)CCl)c1:

ion formed: atom, proton affinity (kcal/mol)
NC(=[OH+])c1cccc(NC(=O)CCl)c1: O, 215.3
NC(=O)c1cccc(NC(=[OH+])CCl)c1: O, 206.7

NC(=O)c1cccc(NC(=O)C[N+](=O)[O-])c1:

NC(=[OH+])c1cccc(NC(=O)C[N+](=O)[O-])c1: O, 213.7
NC(=O)c1cccc(NC(=[OH+])C[N+](=O)[O-])c1: O, 201.7